Electron affinities of radicals, calculated (isolated molecules, 298.15 K, machine-learned potential, ±0.02 eV)

radical: anion | electron affinity (eV)
[O]C1CCN(C2CC2)CC1: [O-]C1CCN(C2CC2)CC1 | 1.988
[O]C1CCN(F)CC1: [O-]C1CCN(F)CC1 | 2.352
[O]C1CCN(c2ccccc2)CC1: [O-]C1CCN(c2ccccc2)CC1 | 2.163
[O]C1CCNCC1: [O-]C1CCNCC1 | 2.006
OC1CC[N]CC1: OC1CC[N-]CC1 | 1.075
[O]CC1CCN(CO)CC1: [O-]CC1CCN(CO)CC1 | 2.021
[O]CN1CCC(CO)CC1: [O-]CN1CCC(CO)CC1 | 2.165
[O]CC1CCN(Cc2ccccc2)CC1: [O-]CC1CCN(Cc2ccccc2)CC1 | 1.980
[O]CC1CCN(F)CC1: [O-]CC1CCN(F)CC1 | 2.213
[O]CN1CCC(C(F)(F)F)CC1: [O-]CN1CCC(C(F)(F)F)CC1 | 2.349